**Calculated vibrations of CC(=O)N/C(=C\C(=O)O)C1CC1, C8H11NO3 (isolated molecules, harmonic)**

Vibrational wavenumbers, cm⁻¹: 28, 47, 68, 84, 111, 138, 163, 185, 280, 280, 334, 371, 473, 511, 588, 590, 658, 679, 699, 756, 772, 809, 828, 833, 852, 909, 956, 982, 1007, 1032, 1055, 1060, 1088, 1122, 1123, 1167, 1202, 1216, 1252, 1274, 1328, 1395, 1406, 1448, 1474, 1479, 1494, 1518, 1555, 1680, 1736, 1782, 3054, 3127, 3151, 3159, 3175, 3209, 3240, 3252, 3257, 3448, 3778
Zero-point energy: 116.8 kcal/mol
Entropy at 298.15 K (vibrations below 60 cm^-1 counted as 60): 465.7 J/(mol K)
Rotational constants (GHz): 1.087, 0.748, 0.460